## Computed bond strengths (isolated molecules, 298.15 K, some bonds left out, ±0.02 eV)

### FC(F)(F)c1ccno1

bond	radicals formed	bond dissociation enthalpy (eV)
C-F	fluorine atom ([F]) + F[C](F)c1ccno1	5.452
C-H	FC(F)(F)c1[c]cno1 + hydrogen atom ([H])	5.320
C-H	FC(F)(F)c1c[c]no1 + hydrogen atom ([H])	5.113
C-C	F[C](F)F + [c]1ccno1	4.842

### N#CPCC(F)(F)F

bond	radicals formed	bond dissociation enthalpy (eV)
C-F	N#CPC[C](F)F + fluorine atom ([F])	5.435
C-P	[C]#N + FC(F)(F)C[PH]	4.402
C-H	N#CP[CH]C(F)(F)F + hydrogen atom ([H])	4.329
C-C	[CH2]PC#N + F[C](F)F	4.113
P-H	N#C[P]CC(F)(F)F + hydrogen atom ([H])	3.399
C-P	N#C[PH] + [CH2]C(F)(F)F	3.031

### NCC(=O)OCC(N)=O

bond	radicals formed	bond dissociation enthalpy (eV)
N-H	[NH]C(=O)COC(=O)CN + hydrogen atom ([H])	4.950
N-H	[NH]CC(=O)OCC(N)=O + hydrogen atom ([H])	4.383
C-N	NCC(=O)OC[C]=O + amino radical ([NH2])	4.333
C-O	NC[C]=O + NC(=O)C[O]	4.224
C-C	[CH2]N + NC(=O)CO[C]=O	3.785
C-C	[CH2]OC(=O)CN + N[C]=O	3.720
C-N	amino radical ([NH2]) + [CH2]C(=O)OCC(N)=O	3.577
C-H	N[CH]C(=O)OCC(N)=O + hydrogen atom ([H])	3.473